## Calculated tautomers (gas phase, 298.15 K, ±2 kJ/mol)

tautomer A: tautomer B, ΔH (A to B) (kJ/mol), ΔG (A to B) (kJ/mol), B at equilibrium (%)
C=C(O)CC=CCl: CC(=O)CC=CCl, -50.6, -54.5, >99
CC(O)=CC=CCl: CC(=O)CC=CCl, -24.8, -28.1, >99
CC(=O)CC=CN=C(C)O: CC(=O)CC=CNC(C)=O, -53.3, -56.1, >99
C=C(O)CC=CNC(=C)O: CC(=O)CC=CNC(C)=O, -155.8, -159.2, >99
C=C(O)NC=CCC(C)=O: CC(=O)CC=CNC(C)=O, -103.4, -105.3, >99
C=C(O)CCC=NC(=C)O: CC(=O)CC=CNC(C)=O, -138.1, -144.6, >99
C=C(O)CC=CN[N+](=O)[O-]: CC(=O)CC=CN[N+](=O)[O-], -50.4, -51.9, >99
CC(O)=CC=CN[N+](=O)[O-]: CC(=O)CC=CN[N+](=O)[O-], -32.1, -32.1, >99
CC(O)=CC=CP(C)(C)=O: CC(=O)CC=CP(C)(C)=O, -22.3, -19.8, >99
C=C(O)CC=CP(C)(C)=O: CC(=O)CC=CP(C)(C)=O, -35.2, -38.8, >99
C=C(O)CC=Cc1ccccc1: CC(=O)CC=Cc1ccccc1, -46.7, -48.8, >99
CC(O)=CC=Cc1ccccc1: CC(=O)CC=Cc1ccccc1, -20.1, -21.5, >99
CC(=O)C=CCc1ccccc1: CC(=O)CC=Cc1ccccc1, -0.8, -2.1, 70
C=C(O)C=CCc1ccccc1: CC(=O)CC=Cc1ccccc1, -43.4, -46.8, >99
CC(O)=CCC=CCC#N: CC(=O)CCC=CCC#N, -51.6, -51.3, >99
C=C(O)CCC=CCC#N: CC(=O)CCC=CCC#N, -46.4, -52.5, >99
C=C(O)NC=CCC(C)(C)C: CC(=O)NC=CCC(C)(C)C, -100.1, -102.3, >99
CC(=O)N=CCCC(C)(C)C: CC(=O)NC=CCC(C)(C)C, -32.4, -31.0, >99
CC(O)=NC=CCC(C)(C)C: CC(=O)NC=CCC(C)(C)C, -49.6, -50.2, >99
C=C(O)N=CCCC(C)(C)C: CC(=O)NC=CCC(C)(C)C, -95.9, -98.5, >99
C=C(O)NC=CCC(C)C: CC(=O)NC=CCC(C)C, -103.8, -102.3, >99
CC(O)=NC=CCC(C)C: CC(=O)NC=CCC(C)C, -49.4, -49.0, >99
CC(=O)N=CCCC(C)C: CC(=O)NC=CCC(C)C, -29.4, -28.8, >99
C=C(O)N=CCCC(C)C: CC(=O)NC=CCC(C)C, -92.8, -96.4, >99
C=C(O)NC=CCCO: CC(=O)NC=CCCO, -112.6, -112.4, >99
CC(O)=NC=CCCO: CC(=O)NC=CCCO, -56.0, -60.7, >99
CC(=O)N=CCCCO: CC(=O)NC=CCCO, -30.8, -32.8, >99
C=C(O)N=CCCCO: CC(=O)NC=CCCO, -98.1, -103.5, >99
C=C(O)NCC=CNC(C)=O: CC(=O)NC=CCNC(C)=O, -127.6, -126.0, >99
C=C(O)NCCC=NC(C)=O: CC(=O)NC=CCNC(C)=O, -153.1, -157.3, >99
CC(=O)NC=CCN=C(C)O: CC(=O)NC=CCNC(C)=O, -70.5, -69.3, >99
C=C(O)NC=CCN=C(C)O: CC(=O)NC=CCNC(C)=O, -179.0, -177.9, >99
C=C(O)N=CCCOC(C)=O: CC(=O)NC=CCOC(C)=O, -102.6, -108.8, >99
C=C(O)OCC=CN=C(C)O: CC(=O)NC=CCOC(C)=O, -173.6, -173.9, >99
C=C(O)NC=CCOC(=C)O: CC(=O)NC=CCOC(C)=O, -224.2, -225.0, >99
CC(=O)OCC=CN=C(C)O: CC(=O)NC=CCOC(C)=O, -63.7, -61.8, >99
C=C(O)N=CCCc1ccc(Cl)cc1: CC(=O)NC=CCc1ccc(Cl)cc1, -90.5, -92.7, >99
CC(O)=NC=CCc1ccc(Cl)cc1: CC(=O)NC=CCc1ccc(Cl)cc1, -48.4, -49.1, >99
C=C(O)NC=CCc1ccc(Cl)cc1: CC(=O)NC=CCc1ccc(Cl)cc1, -101.8, -103.8, >99
CC(=O)N=CCCc1ccc(Cl)cc1: CC(=O)NC=CCc1ccc(Cl)cc1, -27.6, -26.5, >99